Calculated conformers (gas phase, atoms numbered as in the SMILES, hydrogens last, machine-learned potential, ±0.1 kcal/mol):

COC(=O)[C@@H]1CCC[C@H]([C@@H](CCO)Cc2nnon2)C1:

conformer: shape, ΔE (kcal/mol)
- 1: C1-O2-C3-O4 -1°; O2-C3-C5-C6 -74°; C8-C9-C10-C11 56°; C9-C10-C11-C12 52°; C10-C11-C12-O13 59°; C3 on C5 equatorial; C10 on C9 equatorial, 0.00
- 2: C1-O2-C3-O4 1°; O2-C3-C5-C6 -166°; C8-C9-C10-C11 64°; C9-C10-C11-C12 -116°; C10-C11-C12-O13 -63°; C3 on C5 equatorial; C10 on C9 equatorial, 0.18
- 3: C1-O2-C3-O4 -1°; O2-C3-C5-C6 20°; C8-C9-C10-C11 -179°; C9-C10-C11-C12 -54°; C10-C11-C12-O13 -54°; C3 on C5 equatorial; C10 on C9 equatorial, 0.22
- 4: C1-O2-C3-O4 -1°; O2-C3-C5-C6 -69°; C8-C9-C10-C11 50°; C9-C10-C11-C12 59°; C10-C11-C12-O13 178°; C3 on C5 equatorial; C10 on C9 equatorial, 0.80
- 5: C1-O2-C3-O4 0°; O2-C3-C5-C6 88°; C8-C9-C10-C11 -40°; C9-C10-C11-C12 -63°; C10-C11-C12-O13 -168°; C3 on C5 equatorial; C10 on C9 equatorial, 1.67

COC(=O)[C@@H]1CCC[C@@H]([C@H](O)[C@H]2CCCCc3cn[nH]c32)C1:

- 1: C1-O2-C3-O4 1°; O2-C3-C5-C6 -47°; C8-C9-C10-O11 -56°; C9-C10-O11-H35 -67°; C9-C10-C12-C13 55°; C3 on C5 axial; C10 on C9 equatorial; hydrogen bond N20-H···O11 2.16 Å, 0.00
- 2: C1-O2-C3-O4 -1°; O2-C3-C5-C6 -76°; C8-C9-C10-O11 -61°; C9-C10-O11-H35 -179°; C9-C10-C12-C13 54°; C3 on C5 equatorial; C10 on C9 axial, 0.81
- 3: C1-O2-C3-O4 1°; O2-C3-C5-C6 -169°; C8-C9-C10-O11 -65°; C9-C10-O11-H35 164°; C9-C10-C12-C13 -88°; C3 on C5 equatorial; C10 on C9 axial, 0.98
- 4: C1-O2-C3-O4 -1°; O2-C3-C5-C6 -87°; C8-C9-C10-O11 59°; C9-C10-O11-H35 -62°; C9-C10-C12-C13 -179°, 3.79
- 5: C1-O2-C3-O4 1°; O2-C3-C5-C6 -160°; C8-C9-C10-O11 62°; C9-C10-O11-H35 70°; C9-C10-C12-C13 175°, 5.54